**Conformers of [SiH3]C/C=C\c1cccs1, computed (isolated molecules, atoms numbered as in the SMILES, hydrogens last, machine-learned potential, ±0.004 eV)**

conformer: shape, ΔE (eV)
1: Si1-C2-C3-C4 -102°; C3-C4-C5-C6 32°, 0.000
2: Si1-C2-C3-C4 110°; C3-C4-C5-C6 45°, 0.051
3: Si1-C2-C3-C4 -117°; C3-C4-C5-C6 -43°, 0.053